**Computed conformers of CO/C=C\C=C\c1ccc(N)cc1 (gas phase, atoms numbered as in the SMILES, hydrogens last, from a machine-learned potential, ±0.1 kcal/mol)**

conformer,shape,energy above the lowest (kcal/mol)
1,C1-O2-C3-C4 -172°; C3-C4-C5-C6 -180°; C5-C6-C7-C8 -2°; C9-C10-N11-H23 -156°,0.00
2,C1-O2-C3-C4 -176°; C3-C4-C5-C6 -3°; C5-C6-C7-C8 0°; C9-C10-N11-H23 157°,2.18
3,C1-O2-C3-C4 0°; C3-C4-C5-C6 -178°; C5-C6-C7-C8 -174°; C9-C10-N11-H23 -156°,2.80